# Isomers of C5H11NO (calculated, isolated molecules, 298.15 K, ±0.014 eV)

isomer: relative enthalpy (eV)
CC(C)CC(=N)O: 0.000
CN[C@H]1C[C@@H](O)C1: 1.394